Calculated bond dissociation enthalpy by substituent (isolated molecules, 298.15 K, ±2 kJ/mol)

{"substituent": "fluoro", "molecule": "Fc1cccnc1", "product": "Fc1cc[c]nc1 + [H]", "bond_dissociation_enthalpy_kj_per_mol": 454.0}
{"substituent": "cyano", "molecule": "N#Cc1cccnc1", "product": "N#Cc1cc[c]nc1 + [H]", "bond_dissociation_enthalpy_kj_per_mol": 452.3}
{"substituent": "acetamido", "molecule": "CC(=O)Nc1cccnc1", "product": "CC(=O)Nc1cc[c]nc1 + [H]", "bond_dissociation_enthalpy_kj_per_mol": 454.1}
{"substituent": "ethyl", "molecule": "CCc1cccnc1", "product": "CCc1cc[c]nc1 + [H]", "bond_dissociation_enthalpy_kj_per_mol": 449.4}
{"substituent": "chloro", "molecule": "Clc1cccnc1", "product": "Clc1cc[c]nc1 + [H]", "bond_dissociation_enthalpy_kj_per_mol": 452.9}
{"substituent": "cyclopropyl", "molecule": "c1cncc(C2CC2)c1", "product": "[c]1ccc(C2CC2)cn1 + [H]", "bond_dissociation_enthalpy_kj_per_mol": 450.2}
{"substituent": "trifluoromethyl", "molecule": "FC(F)(F)c1cccnc1", "product": "FC(F)(F)c1cc[c]nc1 + [H]", "bond_dissociation_enthalpy_kj_per_mol": 451.1}
{"substituent": "benzyl", "molecule": "c1ccc(Cc2cccnc2)cc1", "product": "[c]1ccc(Cc2ccccc2)cn1 + [H]", "bond_dissociation_enthalpy_kj_per_mol": 449.4}

{"substituent": "methoxy", "molecule": "COc1c[nH]c(OC(C)=O)n1", "product": "COC1=C[N]C(OC(C)=O)=N1 + [H]", "bond_dissociation_enthalpy_kj_per_mol": 346.4}
{"substituent": "trifluoromethyl", "molecule": "CC(=O)Oc1nc(C(F)(F)F)c[nH]1", "product": "CC(=O)OC1=NC(C(F)(F)F)=C[N]1 + [H]", "bond_dissociation_enthalpy_kj_per_mol": 409.6}
{"substituent": "phenyl", "molecule": "CC(=O)Oc1nc(-c2ccccc2)c[nH]1", "product": "CC(=O)OC1=NC(c2ccccc2)=C[N]1 + [H]", "bond_dissociation_enthalpy_kj_per_mol": 371.3}
{"substituent": "isopropyl", "molecule": "CC(=O)Oc1nc(C(C)C)c[nH]1", "product": "CC(=O)OC1=NC(C(C)C)=C[N]1 + [H]", "bond_dissociation_enthalpy_kj_per_mol": 384.1}
{"substituent": "amino", "molecule": "CC(=O)Oc1nc(N)c[nH]1", "product": "CC(=O)OC1=NC(N)=C[N]1 + [H]", "bond_dissociation_enthalpy_kj_per_mol": 338.2}
{"substituent": "methoxycarbonyl", "molecule": "COC(=O)c1c[nH]c(OC(C)=O)n1", "product": "COC(=O)C1=C[N]C(OC(C)=O)=N1 + [H]", "bond_dissociation_enthalpy_kj_per_mol": 409.3}
{"substituent": "hydroxy", "molecule": "CC(=O)Oc1nc(O)c[nH]1", "product": "CC(=O)OC1=NC(O)=C[N]1 + [H]", "bond_dissociation_enthalpy_kj_per_mol": 356.2}
{"substituent": "acetamido", "molecule": "CC(=O)Nc1c[nH]c(OC(C)=O)n1", "product": "CC(=O)NC1=C[N]C(OC(C)=O)=N1 + [H]", "bond_dissociation_enthalpy_kj_per_mol": 365.5}